Electron affinities of radicals, computed (isolated molecules, 298.15 K, ±2 kJ/mol)

radical: anion, electron affinity (kJ/mol)
[C]#CC1CC(=O)N(S)C1: [C-]#CC1CC(=O)N(S)C1, 329
C#CC1[CH]C(=O)N(S)C1: C#CC1[CH-]C(=O)N(S)C1, 199
C#CC1CC(=O)N([S])C1: C#CC1CC(=O)N([S-])C1, 214
[CH2]C(=O)c1cc(C)on1: [CH2-]C(=O)c1cc(C)on1, 205
[O]OCC(=O)NCCO: O=C(CO[O-])NCCO, 257
O=C(COO)[N]CCO: O=C(COO)[N-]CCO, 328
C=C[CH]C(=O)CSC: C=C[CH-]C(=O)CSC, 192
C=CCC(=O)[CH]SC: C=CCC(=O)[CH-]SC, 187
CC(CC[NH])C1CC1: CC(CC[NH-])C1CC1, 80
[O]NCCn1cnnc1: [O-]NCCn1cnnc1, 128
O[N]CCn1cnnc1: O[N-]CCn1cnnc1, 111
[C]#Cc1cscc1C#C: [C-]#Cc1cscc1C#C, 312